## Computed proton affinities (gas phase, 298.15 K, ±1.9 kJ/mol)

### CC#CC[SiH2]N(C)C

ion formed: atom; proton affinity (kJ/mol)
- CC#CC[SiH2][NH+](C)C: N; 954

### CC#C[SiH2]Cc1ccc(C#N)cc1

- CC#C[SiH2]Cc1ccc(C#[NH+])cc1: N; 837

### CC(=O)CC[SiH2]CF

- CC(=[OH+])CC[SiH2]CF: O; 855

### CC(=O)CC[SiH2]c1ccc(Cl)cc1

- CC(=[OH+])CC[SiH2]c1ccc(Cl)cc1: O; 850

### CC(=O)C[SiH2]CC(C)C

- CC(=[OH+])C[SiH2]CC(C)C: O; 860

### CC(=O)C[SiH2]CCO

- CC(=[OH+])C[SiH2]CCO: O; 906

### CC(=O)C[SiH2]F

- CC(=[OH+])C[SiH2]F: O; 831